Isomers of C6H8N2O3, calculated (isolated molecules, 298.15 K, ±0.5 kcal/mol):

isomer: relative enthalpy (kcal/mol)
CC(=O)N[C@@H]1CC(=O)NC1=O: 0.0
CCOc1[nH]cnc1C(=O)O: 28.4
COC(=O)c1c[nH]c(OC)n1: 37.2
NN[C@@H](C(=O)O)c1ccco1: 62.2
C#CCN(NC(C)=O)C(=O)O: 71.0